## Calculated reaction thermochemistry (isolated molecules, 298.15 K, machine-learned potential, ±3 kJ/mol)

reaction	type	reaction enthalpy (kJ/mol)	Gibbs energy of reaction (kJ/mol)	log10 K
COC(=O)CS(=O)(=O)NCSC + C → COC(C)=O + CSCNS(C)(=O)=O	exchange of groups with methane	-0.3	-13.3	2.3
C#CCC=CC(=O)C[N+](=O)[O-] + [H][H] → C#CCCCC(=O)C[N+](=O)[O-]	hydrogenation of the C=C bond	-122.3	-84.3	14.8